Proton affinities, calculated (isolated molecules, 298.15 K, from a machine-learned potential, ±0.5 kcal/mol)

CC(=O)Nc1cnnnc1N=CC12CCNCSC1CCSC2

ion formed,atom,proton affinity (kcal/mol)
CC(=O)Nc1cn[nH+]nc1N=CC12CCNCSC1CCSC2,N,233.4
CC(=O)Nc1c[nH+]nnc1N=CC12CCNCSC1CCSC2,N,228.0
CC(=O)Nc1cnnnc1[NH+]=CC12CCNCSC1CCSC2,N,225.4
CC(=O)Nc1cnn[nH+]c1N=CC12CCNCSC1CCSC2,N,224.6
CC(=O)Nc1cnnnc1N=CC12CC[NH2+]CSC1CCSC2,N,224.6
CC(=[OH+])Nc1cnnnc1N=CC12CCNCSC1CCSC2,O,210.4
CC(=O)Nc1cnnnc1N=CC12CCNC[SH+]C1CCSC2,S,208.7
CC(=O)Nc1cnnnc1N=CC12CCNCSC1CC[SH+]C2,S,208.2

O=C(O)C(=O)Cc1ccncc1

ion formed,atom,proton affinity (kcal/mol)
O=C(O)C(=O)Cc1cc[nH+]cc1,N,222.0
O=C(O)C(=[OH+])Cc1ccncc1,O,184.6
O=C(Cc1ccncc1)C(O)=[OH+],O,183.7
O=C([OH2+])C(=O)Cc1ccncc1,O,166.5

ON=Cc1c(Cc2ccc3cnoc3c2)cccc1B(O)O

ion formed,atom,proton affinity (kcal/mol)
O[NH+]=Cc1c(Cc2ccc3cnoc3c2)cccc1B(O)O,N,213.9
ON=Cc1c(Cc2ccc3c[nH+]oc3c2)cccc1B(O)O,N,209.8
ON=Cc1c(Cc2ccc3cnoc3c2)cccc1B(O)[OH2+],O,191.5
OB(O)c1cccc(Cc2ccc3cnoc3c2)c1C=N[OH2+],O,179.3

FC(F)(F)CNc1cccc(Br)c1

ion formed,atom,proton affinity (kcal/mol)
FC(F)(F)C[NH2+]c1cccc(Br)c1,N,205.3

CC(C)(C)C1CN(CO)CCO1

ion formed,atom,proton affinity (kcal/mol)
CC(C)(C)C1C[NH+](CO)CCO1,N,225.8

C#CCCCCCCN

ion formed,atom,proton affinity (kcal/mol)
C#CCCCCCC[NH3+],N,228.5

COC(=O)C(N)CN

ion formed,atom,proton affinity (kcal/mol)
COC(=O)C(N)C[NH3+],N,229.1
COC(=O)C([NH3+])CN,N,227.6

N#CCC1NC(=O)NC1=O

ion formed,atom,proton affinity (kcal/mol)
N#CCC1NC(=[OH+])NC1=O,O,194.1
N#CCC1NC(=O)NC1=[OH+],O,190.9
[NH+]#CCC1NC(=O)NC1=O,N,186.3

O=[N+]([O-])N1CCC(S)CC1

ion formed,atom,proton affinity (kcal/mol)
O=[N+]([O-])[NH+]1CCC(S)CC1,N,198.1
O=[N+]([O-])N1CCC([SH2+])CC1,S,184.3

COCCC(C(=O)O)C(F)(F)F

ion formed,atom,proton affinity (kcal/mol)
C[OH+]CCC(C(=O)O)C(F)(F)F,O,207.7